# Bird cut from germanium, Ge30H36, heated, 1.5 ps at each temperature, computed

temperature (K),bonds left from before heating,pieces,outcome
300,100%,1,holds its shape
700,100%,1,holds its shape
1100,100%,1,holds its shape
1600,100%,1,bends but holds
2200,92%,1,bends but holds

---

# Bracelet cut from copper chloride, Cu26Cl26

Root-mean-square spreads of the atoms along three axes (Å): as cut 5.5 × 5.2 × 1.3, relaxed 4.3 × 2.7 × 1.9

Energy released: 31.2 eV, ±2%

---

# Giraffe cut from silicon carbide, C16H42Si15, heated, 1.5 ps at each temperature

| temperature (K) | bonds left from before heating | pieces | outcome |
| --- | --- | --- | --- |
| 300 | 100% | 1 | holds its shape |
| 700 | 100% | 1 | holds its shape |
| 1100 | 100% | 1 | holds its shape |
| 1600 | 100% | 1 | holds its shape |
| 2200 | 100% | 1 | holds its shape |